Heats of reaction, calculated (gas phase, 298.15 K, machine-learned potential, ±0.6 kcal/mol)

reaction,type,heat of reaction (kcal/mol)
C=CC1CCC(=O)O1 + hydrogen bromide (Br) → CC(Br)C1CCC(=O)O1,addition of hydrogen bromide to the C=C bond,-20.2
C=CC1CCC(=O)O1 + hydrogen chloride (Cl) → O=C1CCC(CCCl)O1,addition of hydrogen chloride to the C=C bond,-16.2
C=CC1CCC(=O)O1 + water (O) → O=C1CCC(CCO)O1,addition of water to the C=C bond,-10.3
C=CC1CCC(=O)O1 + chlorine (ClCl) → C=CC1OC(=O)CC1Cl + hydrogen chloride (Cl),chlorination of a saturated carbon,-28.6
COCN1C=CNC=C1 + hydrogen ([H][H]) → COCN1C=CNCC1,hydrogenation of the C=C bond,-26.7
COCN1C=CNC=C1 + water (O) → COCN1C=CNC(O)C1,addition of water to the C=C bond,-15.4
COCN1C=CNC=C1 + chlorine (ClCl) → COC(Cl)N1C=CNC=C1 + hydrogen chloride (Cl),chlorination of a saturated carbon,-35.7
COCN1C=CNC=C1 + hydrogen bromide (Br) → COCN1C=CNCC1Br,addition of hydrogen bromide to the C=C bond,-18.8
C[Si](C)(C)c1cc(C2CCC2)[nH]n1 + hydrogen ([H][H]) → CCC(C)c1cc([Si](C)(C)C)n[nH]1,opening of the four-membered ring with hydrogen,-35.5
C[Si](C)(C)c1cc(C2CCC2)[nH]n1 + hydrogen ([H][H]) → CCCCc1cc([Si](C)(C)C)n[nH]1,opening of the four-membered ring with hydrogen,-34.1
C[Si](C)(C)c1cc(C2CCC2)[nH]n1 + chlorine (ClCl) → C[Si](C)(CCl)c1cc(C2CCC2)[nH]n1 + hydrogen chloride (Cl),chlorination of a saturated carbon,-26.2
C[Si](C)(C)c1cc(C2CCC2)[nH]n1 + chlorine (ClCl) → C[Si](C)(C)c1cc(C2CC(Cl)C2)[nH]n1 + hydrogen chloride (Cl),chlorination of a saturated carbon,-31.6
O=C1CC(CO)CCN1O → C=C1CCN(O)C(=O)C1 + water (O),loss of water,7.7
O=C1CC(CO)CCN1O + methane (C) → CC1CCN(O)C(=O)C1 + methanol (CO),exchange of groups with methane,5.4
O=C1CC(CO)CCN1O → O=CC1CCN(O)C(=O)C1 + hydrogen ([H][H]),loss of hydrogen from the alcohol,18.5
O=C1CC(CO)CCN1O + chlorine (ClCl) → O=C1CC(CO)C(Cl)CN1O + hydrogen chloride (Cl),chlorination of a saturated carbon,-29.7
O=C(F)CC1CC1 + methane (C) → CC(=O)F + methylcyclopropane (CC1CC1),exchange of groups with methane,2.3
O=C(F)CC1CC1 + hydrogen ([H][H]) → CCCCC(=O)F,opening of the three-membered ring with hydrogen,-36.8
O=C(F)CC1CC1 + methane (C) → ethylcyclopropane (CCC1CC1) + O=CF,exchange of groups with methane,10.6
O=C(F)CC1CC1 + chlorine (ClCl) → O=C(F)CC1(Cl)CC1 + hydrogen chloride (Cl),chlorination of a saturated carbon,-28.1
C=CCOC(=O)NCC + methane (C) → ethylene (C=C) + CCNC(=O)OCC,exchange of groups with methane,3.3
C=CCOC(=O)NCC + water (O) → CCNC(=O)OCCCO,addition of water to the C=C bond,-12.6
C=CCOC(=O)NCC + water (O) → C=CCOC(=O)O + ethylamine (CCN),hydrolysis of the C(=O)-N bond,8.9
C=CCOC(=O)NCC + methane (C) → C=CCOC(=O)NC + ethane (CC),exchange of groups with methane,4.5